## Computed isomers (gas phase, 298.15 K)

### C9H12O3 (±0.2 kcal/mol)

{"isomer": "C=C(CO/C=C/C1CC1)C(=O)O", "relative_enthalpy_kcal_per_mol": 0.0}
{"isomer": "C=C(CO/C=C\\C1CC1)C(=O)O", "relative_enthalpy_kcal_per_mol": 0.5}

### C6H9NO4 (±0.5 kcal/mol)

{"isomer": "CC(=O)NCC(=O)OC(C)=O", "relative_enthalpy_kcal_per_mol": 0.0}
{"isomer": "COC(=O)N(C(=O)O)C1CC1", "relative_enthalpy_kcal_per_mol": 18.1}
{"isomer": "CO/C=N/C(=O)COC(C)=O", "relative_enthalpy_kcal_per_mol": 25.7}
{"isomer": "COC(=O)/C(O)=C/C(=O)CN", "relative_enthalpy_kcal_per_mol": 27.1}
{"isomer": "NC[C@H](O)/C=C\\C(=O)C(=O)O", "relative_enthalpy_kcal_per_mol": 31.1}
{"isomer": "COCOC(=O)OCCC#N", "relative_enthalpy_kcal_per_mol": 33.6}